Electron affinities of radicals (computed, gas phase, 298.15 K, from a machine-learned potential, ±0.5 kcal/mol):

radical: anion | electron affinity (kcal/mol)
- Cc1cccc(CC[S])c1: Cc1cccc(CC[S-])c1 | 49.1
- [NH]S(=O)(=O)c1cnsc1: [NH-]S(=O)(=O)c1cnsc1 | 84.7
- C=CCC(=N[O])S(C)=O: C=CCC(=N[O-])S(C)=O | 55.0
- [CH2]S(=O)C(CC=C)=NO: C=CCC(=NO)S([CH2-])=O | 56.0